**Calculated proton affinities of CC(C)COC(=O)CC1CC1 (isolated molecules, 298.15 K, machine-learned potential, ±2 kJ/mol)**

| ion formed | atom | proton affinity (kJ/mol) |
| --- | --- | --- |
| CC(C)COC(=[OH+])CC1CC1 | O | 870.6 |
| CC(C)C[OH+]C(=O)CC1CC1 | O | 779.8 |